**Calculated heats of reaction (gas phase, 298.15 K, from a machine-learned potential, ±0.8 kcal/mol)**

reaction: ΔH (kcal/mol), Gibbs energy of reaction (kcal/mol)
Nc1cc(OC=Nc2ccccc2)c(S)c(OCB(O)O)c1F + ClCl = Nc1cc(OC=Nc2ccc(Cl)cc2)c(S)c(OCB(O)O)c1F + Cl: -32.8, -31.9
Nc1cc(OC=Nc2ccccc2)c(S)c(OCB(O)O)c1F + [H][H] = Nc1cc(OCNc2ccccc2)c(S)c(OCB(O)O)c1F: -15.7, -7.3
Nc1cc(S(=O)(=O)c2cc(Br)cc(C(F)(F)F)c2Cl)on1 + ClCl = Nc1cc(S(=O)(=O)c2cc(Br)c(Cl)c(C(F)(F)F)c2Cl)on1 + Cl: -18.2, -17.2
Nc1cc(S(=O)(=O)c2cc(Br)cc(C(F)(F)F)c2Cl)on1 + Cl = Nc1cc(S(=O)(=O)c2cc(Cl)cc(C(F)(F)F)c2Cl)on1 + Br: 1.0, 0.9
Nc1cc(S)nc(C(F)F)n1 + C = Cc1nc(N)cc(S)n1 + FCF: 1.8, -0.4
Nc1cc(S)nc(C(F)F)n1 + ClCl = Nc1nc(C(F)F)nc(S)c1Cl + Cl: -28.9, -28.6
Nc1cc([N+](=O)[O-])c2oc(O)nc2c1 + ClCl = Nc1cc([N+](=O)[O-])c2oc(O)nc2c1Cl + Cl: -28.4, -27.7
Nc1cc([N+](=O)[O-])c2oc(O)nc2c1 + ClCl = Nc1cc2nc(O)oc2c([N+](=O)[O-])c1Cl + Cl: -22.5, -22.2
Nc1cc[nH]c1NC(=O)Nc1c(C=NO)cnc2sccc12 + [H][H] = Nc1cc[nH]c1NC(=O)Nc1c(CNO)cnc2sccc12: -12.6, -4.0
Nc1cc[nH]c1NC(=O)Nc1c(C=NO)cnc2sccc12 + O = Nc1c(C=NO)cnc2sccc12 + Nc1cc[nH]c1NC(=O)O: -3.7, -6.7
Nc1ccc(CCO)cc1N + C = CCc1ccc(N)c(N)c1 + CO: 7.4, 5.0
Nc1ccc(CCO)cc1N + O[N+](=O)[O-] = Nc1cc(CCO)cc([N+](=O)[O-])c1N + O: -31.7, -29.8
Nc1ccc(N)c(C#CC(O)c2ccccn2)c1 + ClCl = Nc1cc(Cl)c(N)c(C#CC(O)c2ccccn2)c1 + Cl: -30.5, -29.6
Nc1ccc(N)c(C#CC(O)c2ccccn2)c1 + O[N+](=O)[O-] = Nc1ccc(N)c([N+](=O)[O-])c1C#CC(O)c1ccccn1 + O: -30.0, -27.7
Nc1ccc(NO)cn1 + O[N+](=O)[O-] = Nc1cc([N+](=O)[O-])c(NO)cn1 + O: -28.3, -26.3
Nc1ccc(NO)cn1 + ClCl = Nc1ccc(NO)c(Cl)n1 + Cl: -32.0, -31.3
Nc1ccc(NO)nc1 + ClCl = Nc1cnc(NO)cc1Cl + Cl: -30.4, -29.7
Nc1ccc(NO)nc1 + ClCl = Nc1cnc(NO)c(Cl)c1 + Cl: -27.6, -26.9
Nc1ccc(S)c(S)c1 + O[N+](=O)[O-] = Nc1cc(S)c(S)cc1[N+](=O)[O-] + O: -31.9, -30.8
Nc1ccc(S)c(S)c1 + O[N+](=O)[O-] = Nc1ccc(S)c(S)c1[N+](=O)[O-] + O: -27.2, -24.9
Nc1ccc2snnc2c1 + O[N+](=O)[O-] = Nc1ccc2snnc2c1[N+](=O)[O-] + O: -24.7, -23.2
Nc1ccc2snnc2c1 + O[N+](=O)[O-] = Nc1cc2nnsc2cc1[N+](=O)[O-] + O: -28.4, -26.7
Nc1cccc(C(=O)c2ccc[nH]2)c1 + C = Cc1cccc(N)c1 + O=Cc1ccc[nH]1: 9.3, 6.0
Nc1cccc(C(=O)c2ccc[nH]2)c1 + CN = CN=C(c1cccc(N)c1)c1ccc[nH]1 + O: -0.5, 0.4